(NaI)10 clusters by shape (±0.4 kcal/mol), computed

shape                         neighbours per atom  length × width × height (Å)  energy above the lowest of the shapes tried (kcal/mol)
block of 2 × 2 × 5 atoms      3.6                  12.2 × 3.5 × 3.5             0.0
stack of 2 rings of 10 atoms  3.0                  9.7 × 9.3 × 3.5              24.8
hollow cage                   3.0                  9.3 × 8.7 × 5.8              15.4

Lowest (Å):
20
Na10I10
Na      0.257      0.287      0.260
I      -0.165     -0.143      3.207
Na      0.184      0.180      6.197
I      -0.172     -0.178      9.183
Na      0.234      0.227     12.134
I      -0.092      3.251      0.114
Na      0.145      2.991      3.152
I      -0.151      3.269      6.211
Na      0.132      2.956      9.266
I      -0.130      3.191     12.303
I       3.220     -0.095      0.108
Na      2.971      0.150      3.147
I       3.271     -0.156      6.203
Na      2.961      0.123      9.263
I       3.196     -0.141     12.299
Na      2.869      2.870      0.274
I       3.281      3.283      3.225
Na      2.937      2.933      6.217
I       3.266      3.255      9.211
Na      2.834      2.823     12.155